# Bond strengths (computed, gas phase, 298.15 K, some bonds left out, ±2 kJ/mol)

## CSc1ccc(Br)s1

bond	radicals formed	bond dissociation enthalpy (kJ/mol)
C-S	methyl radical, [CH3] + [S]c1ccc(Br)s1	256.9
C-S	C[S] + Brc1cc[c]s1	380.8
C-Br	CSc1cc[c]s1 + bromine atom, [Br]	346.0
C-H	[CH2]Sc1ccc(Br)s1 + hydrogen atom, [H]	396.8
C-H	CSc1[c]cc(Br)s1 + hydrogen atom, [H]	484.7
C-H	CSc1c[c]c(Br)s1 + hydrogen atom, [H]	487.6

## C#CCC(O)CCc1ccccc1

bond	radicals formed	bond dissociation enthalpy (kJ/mol)
C-C	[C]#C + [CH2]C(O)CCc1ccccc1	531.2
C-C	C#C[CH2] + O[CH]CCc1ccccc1	323.0
C-O	C#CC[CH]CCc1ccccc1 + hydroxyl radical, [OH]	410.1
C-C	C#CC[CH]O + [CH2]Cc1ccccc1	372.5
C-C	C#CCC([CH2])O + benzyl radical, [CH2]c1ccccc1	332.1
C-C	C#CCC(O)C[CH2] + phenyl radical, [c]1ccccc1	432.5
C-H	[C]#CCC(O)CCc1ccccc1 + hydrogen atom, [H]	556.5
C-H	C#C[CH]C(O)CCc1ccccc1 + hydrogen atom, [H]	381.3
C-H	C#CC[C](O)CCc1ccccc1 + hydrogen atom, [H]	398.8
O-H	C#CCC([O])CCc1ccccc1 + hydrogen atom, [H]	451.8
C-H	C#CCC(O)[CH]Cc1ccccc1 + hydrogen atom, [H]	421.6
C-H	C#CCC(O)C[CH]c1ccccc1 + hydrogen atom, [H]	371.9
C-H	C#CCC(O)CCc1[c]cccc1 + hydrogen atom, [H]	469.8
C-H	C#CCC(O)CCc1c[c]ccc1 + hydrogen atom, [H]	470.2
C-H	C#CCC(O)CCc1cc[c]cc1 + hydrogen atom, [H]	472.1

## CC(=O)OCSC(C)=O

bond	radicals formed	bond dissociation enthalpy (kJ/mol)
C-C	methyl radical, [CH3] + CC(=O)SCO[C]=O	399.0
C-O	acetyl radical, C[C]=O + CC(=O)SC[O]	415.0
C-O	CC([O])=O + [CH2]SC(C)=O	339.8
C-S	[CH2]OC(C)=O + CC(=O)[S]	315.2
C-S	CC(=O)OC[S] + acetyl radical, C[C]=O	310.5
C-C	CC(=O)OCS[C]=O + methyl radical, [CH3]	354.0
C-H	[CH2]C(=O)OCSC(C)=O + hydrogen atom, [H]	412.1
C-H	CC(=O)O[CH]SC(C)=O + hydrogen atom, [H]	408.5
C-H	[CH2]C(=O)SCOC(C)=O + hydrogen atom, [H]	412.2

## C=Cc1nsc(CC)n1

bond	radicals formed	bond dissociation enthalpy (kJ/mol)
C-C	vinyl radical, [CH]=C + CCc1n[c]ns1	499.6
C-C	C=Cc1n[c]sn1 + ethyl radical, [CH2]C	439.7
C-C	[CH2]c1nc(C=C)ns1 + methyl radical, [CH3]	331.2
C-H	[CH]=Cc1nsc(CC)n1 + hydrogen atom, [H]	470.9
C-H	C=[C]c1nsc(CC)n1 + hydrogen atom, [H]	456.9
C-H	[CH2]Cc1nc(C=C)ns1 + hydrogen atom, [H]	428.2

## CC(=O)NC1C(=O)OCC1C1CC1

bond	radicals formed	bond dissociation enthalpy (kJ/mol)
C-C	methyl radical, [CH3] + O=[C]NC1C(=O)OCC1C1CC1	376.9
C-N	acetyl radical, C[C]=O + [NH]C1C(=O)OCC1C1CC1	408.8
C-N	CC([NH])=O + O=C1[CH]C(C2CC2)CO1	389.8
C-C	CC(=O)NC1[CH]COC1=O + [CH]1CC1	423.6
C-H	[CH2]C(=O)NC1C(=O)OCC1C1CC1 + hydrogen atom, [H]	412.1
N-H	CC(=O)[N]C1C(=O)OCC1C1CC1 + hydrogen atom, [H]	453.8
C-H	CC(=O)N[C]1C(=O)OCC1C1CC1 + hydrogen atom, [H]	359.2
C-H	CC(=O)NC1C(=O)O[CH]C1C1CC1 + hydrogen atom, [H]	412.5
C-H	CC(=O)NC1[C](C2CC2)COC1=O + hydrogen atom, [H]	411.3
C-H	CC(=O)NC1C(=O)OCC1[C]1CC1 + hydrogen atom, [H]	447.6
C-H	CC(=O)NC1C(=O)OCC1C1[CH]C1 + hydrogen atom, [H]	455.7

## O=C(Cl)CCl

bond	radicals formed	bond dissociation enthalpy (kJ/mol)
C-Cl	O=[C]CCl + chlorine atom, [Cl]	344.6
C-C	O=[C]Cl + [CH2]Cl	337.4
C-Cl	[CH2]C(=O)Cl + chlorine atom, [Cl]	315.2
C-H	O=C(Cl)[CH]Cl + hydrogen atom, [H]	378.8

## CC(C)(C)c1ccc2c(F)c[nH]c2c1

bond	radicals formed	bond dissociation enthalpy (kJ/mol)
C-C	methyl radical, [CH3] + C[C](C)c1ccc2c(F)c[nH]c2c1	315.3
C-C	tert-butyl radical, C[C](C)C + Fc1c[nH]c2c[c]ccc12	412.4
C-F	CC(C)(C)c1ccc2[c]c[nH]c2c1 + fluorine atom, [F]	533.5
C-H	[CH2]C(C)(C)c1ccc2c(F)c[nH]c2c1 + hydrogen atom, [H]	427.6
C-H	CC(C)(C)c1[c]cc2c(F)c[nH]c2c1 + hydrogen atom, [H]	468.1
C-H	CC(C)(C)c1c[c]c2c(F)c[nH]c2c1 + hydrogen atom, [H]	475.5
C-H	CC(C)(C)c1ccc2c(F)[c][nH]c2c1 + hydrogen atom, [H]	505.1
N-H	CC(C)(C)c1ccc2c(c1)[N]C=C2F + hydrogen atom, [H]	365.6
C-H	CC(C)(C)c1[c]c2[nH]cc(F)c2cc1 + hydrogen atom, [H]	470.4